Reaction energies, calculated (gas phase, 298.15 K, machine-learned potential, ±0.02 eV):

reaction                                                                  type                                              reaction enthalpy (eV)  ΔG (eV)  log10 K
SC1NC1C1CC1 + [H][H] (hydrogen) ⇌ CC(C)C1NC1S                             opening of the three-membered ring with hydrogen  -1.589                  -1.248   21.1
SC1NC1C1CC1 + ClCl (chlorine) ⇌ SC1NC1C1(Cl)CC1 + Cl (hydrogen chloride)  chlorination of a saturated carbon                -1.289                  -1.266   21.4